**Bond strengths, calculated (isolated molecules, 298.15 K, ±0.5 kcal/mol)**

**CC(=O)C(C)(C)CC#N**

bond	radicals formed	bond dissociation enthalpy (kcal/mol)
C-C	[CH2]C(C)(C)C(C)=O + [C]#N	121.9
C-H	[CH2]C(C)(CC#N)C(C)=O + [H]	101.8
C-H	[CH2]C(=O)C(C)(C)CC#N + [H]	97.0
C-H	CC(=O)C(C)(C)[CH]C#N + [H]	94.2
C-C	[CH3] + CC(C)([C]=O)CC#N	84.2
C-C	C[C]=O + C[C](C)CC#N	80.8
C-C	C[C](CC#N)C(C)=O + [CH3]	80.3
C-C	C[C](C)C(C)=O + [CH2]C#N	72.1

**CC(=O)C(C)(C)CC(C)C**

bond	radicals formed	bond dissociation enthalpy (kcal/mol)
C-H	[CH2]C(C)CC(C)(C)C(C)=O + [H]	101.3
C-H	[CH2]C(C)(CC(C)C)C(C)=O + [H]	101.2
C-H	CC(=O)C(C)(C)[CH]C(C)C + [H]	97.7
C-H	[CH2]C(=O)C(C)(C)CC(C)C + [H]	97.2
C-H	C[C](C)CC(C)(C)C(C)=O + [H]	95.4
C-C	C[CH]CC(C)(C)C(C)=O + [CH3]	87.1
C-C	[CH2]C(C)(C)C(C)=O + C[CH]C	86.1
C-C	[CH3] + CC(C)CC(C)(C)[C]=O	82.5
C-C	C[C]=O + C[C](C)CC(C)C	78.4
C-C	C[C](CC(C)C)C(C)=O + [CH3]	76.0
C-C	C[C](C)C(C)=O + [CH2]C(C)C	75.7

**CC(=O)C(C)(C)CC(F)(F)F**

bond	radicals formed	bond dissociation enthalpy (kcal/mol)
C-F	CC(=O)C(C)(C)C[C](F)F + [F]	127.0
C-H	[CH2]C(C)(CC(F)(F)F)C(C)=O + [H]	102.0
C-H	CC(=O)C(C)(C)[CH]C(F)(F)F + [H]	101.8
C-C	[CH2]C(C)(C)C(C)=O + F[C](F)F	99.6
C-H	[CH2]C(=O)C(C)(C)CC(F)(F)F + [H]	96.2
C-C	[CH3] + CC(C)([C]=O)CC(F)(F)F	84.0
C-C	C[C](C)C(C)=O + [CH2]C(F)(F)F	79.0
C-C	C[C]=O + C[C](C)CC(F)(F)F	77.8
C-C	C[C](CC(F)(F)F)C(C)=O + [CH3]	77.7

**CC(=O)C(C)(C)CCN**

bond	radicals formed	bond dissociation enthalpy (kcal/mol)
C-H	[CH2]C(C)(CCN)C(C)=O + [H]	101.6
N-H	CC(=O)C(C)(C)CC[NH] + [H]	101.2
C-H	CC(=O)C(C)(C)[CH]CN + [H]	100.7
C-H	[CH2]C(=O)C(C)(C)CCN + [H]	97.7
C-H	CC(=O)C(C)(C)C[CH]N + [H]	91.4
C-N	[CH2]CC(C)(C)C(C)=O + [NH2]	86.8
C-C	[CH3] + CC(C)([C]=O)CCN	84.0
C-C	[CH2]C(C)(C)C(C)=O + [CH2]N	83.4
C-C	C[C]=O + C[C](C)CCN	81.4
C-C	C[C](C)C(C)=O + [CH2]CN	78.7
C-C	C[C](CCN)C(C)=O + [CH3]	78.3

**CC(=O)C(C)(C)CCO**

bond	radicals formed	bond dissociation enthalpy (kcal/mol)
O-H	CC(=O)C(C)(C)CC[O] + [H]	106.4
C-H	[CH2]C(C)(CCO)C(C)=O + [H]	101.7
C-H	CC(=O)C(C)(C)[CH]CO + [H]	100.0
C-H	[CH2]C(=O)C(C)(C)CCO + [H]	96.7
C-O	[CH2]CC(C)(C)C(C)=O + [OH]	95.3
C-H	CC(=O)C(C)(C)C[CH]O + [H]	93.0
C-C	[CH2]C(C)(C)C(C)=O + [CH2]O	87.7
C-C	[CH3] + CC(C)([C]=O)CCO	84.2
C-C	C[C]=O + C[C](C)CCO	81.4
C-C	C[C](C)C(C)=O + [CH2]CO	78.7
C-C	C[C](CCO)C(C)=O + [CH3]	77.2

**CC(=O)C(C)(C)CF**

bond	radicals formed	bond dissociation enthalpy (kcal/mol)
C-F	[CH2]C(C)(C)C(C)=O + [F]	112.6
C-H	[CH2]C(C)(CF)C(C)=O + [H]	101.6
C-H	CC(=O)C(C)(C)[CH]F + [H]	99.2
C-H	[CH2]C(=O)C(C)(C)CF + [H]	96.1
C-C	[CH3] + CC(C)([C]=O)CF	83.7
C-C	C[C](CF)C(C)=O + [CH3]	79.5
C-C	C[C](C)C(C)=O + [CH2]F	79.4
C-C	C[C]=O + C[C](C)CF	79.4

**CC(=O)C(C)(C)CO**

bond	radicals formed	bond dissociation enthalpy (kcal/mol)
O-H	CC(=O)C(C)(C)C[O] + [H]	106.7
C-H	[CH2]C(C)(CO)C(C)=O + [H]	101.0
C-O	[CH2]C(C)(C)C(C)=O + [OH]	96.5
C-H	[CH2]C(=O)C(C)(C)CO + [H]	95.9
C-H	CC(=O)C(C)(C)[CH]O + [H]	94.9
C-C	[CH3] + CC(C)([C]=O)CO	84.0
C-C	C[C]=O + C[C](C)CO	82.2
C-C	C[C](CO)C(C)=O + [CH3]	80.2
C-C	C[C](C)C(C)=O + [CH2]O	76.8

**CC(=O)C(C)(C)C[N+](=O)[O-]**

bond	radicals formed	bond dissociation enthalpy (kcal/mol)
C-H	[CH2]C(C)(C[N+](=O)[O-])C(C)=O + [H]	101.6
C-H	CC(=O)C(C)(C)[CH][N+](=O)[O-] + [H]	98.6
C-H	[CH2]C(=O)C(C)(C)C[N+](=O)[O-] + [H]	96.6
C-C	[CH3] + CC(C)([C]=O)C[N+](=O)[O-]	85.2
C-C	C[C](C[N+](=O)[O-])C(C)=O + [CH3]	80.0
C-C	C[C](C)C(C)=O + [CH2][N+](=O)[O-]	78.7
C-C	C[C]=O + C[C](C)C[N+](=O)[O-]	78.7
C-N	[CH2]C(C)(C)C(C)=O + O=[N+][O-]	62.1